Heats of reaction (calculated, gas phase, 298.15 K, machine-learned potential, ±0.5 kcal/mol):

reaction: type; ΔH (kcal/mol)
C=C(C)C=NCN + Br = CC(C=NCN)CBr: addition of hydrogen bromide to the C=C bond; -11.6
C=C(C)C=NCN + C = C=CC + CC=NCN: exchange of groups with methane; 8.8
C=C(C)C=NCN + C = C=C(C)C + C=NCN: exchange of groups with methane; 11.1
C=C(C)C=NCN + Br = CC(C)(Br)C=NCN: addition of hydrogen bromide to the C=C bond; -15.2
C=C(C)C=NCN + O = CC(C=NCN)CO: addition of water to the C=C bond; -5.7
C=C(C)C=NCN + ClCl = C=C(C=NCN)CCl + Cl: chlorination of a saturated carbon; -26.1
C=C(C)C=NCN + [H][H] = C=C(C)CNCN: hydrogenation of the C=N bond; -16.0
C=C(C)C=NCN + ClCl = C=C(C)C=NC(N)Cl + Cl: chlorination of a saturated carbon; -34.0